**Bond lengths and angles, calculated (gas phase, atoms numbered as in the SMILES, hydrogens last)**

CC(C)(C)N1Cc2cc(Cl)cnc2[C@@H]([P@](CN)COCCl)C1:

bond: length (Å)
C1-C2: 1.528
C2-C3: 1.527
C2-C4: 1.532
C2-N5: 1.485
N5-C6: 1.453
C6-C7: 1.507
C7:C8: 1.390
C8:C9: 1.383
C9-Cl10: 1.728
C9:C11: 1.389
C11:N12: 1.330
N12:C13: 1.340
C13-C14: 1.500
C14-P15: 1.870
P15-C16: 1.850
C16-N17: 1.467
P15-C18: 1.841
C18-O19: 1.432
O19-C20: 1.368
C20-Cl21: 1.819
C14-C22: 1.526
C22-N5: 1.459
C13:C7: 1.397
C1-H23: 1.089
C1-H24: 1.090
C1-H25: 1.089
C3-H26: 1.089
C3-H27: 1.090
C3-H28: 1.090
C4-H29: 1.090
C4-H30: 1.090
C4-H31: 1.091
C6-H32: 1.088
C6-H33: 1.104
C8-H34: 1.082
C11-H35: 1.082
C14-H36: 1.091
C16-H37: 1.092
C16-H38: 1.090
N17-H39: 1.012
N17-H40: 1.011
C18-H41: 1.094
C18-H42: 1.091
C20-H43: 1.083
C20-H44: 1.089
C22-H45: 1.103
C22-H46: 1.086

angle: value (degrees)
C1-C2-C3: 107.5
C1-C2-C4: 109.3
C1-C2-N5: 109.3
C3-C2-C4: 109.5
C3-C2-N5: 108.4
C4-C2-N5: 112.8
C2-N5-C6: 113.9
C2-N5-C22: 114.2
C6-N5-C22: 108.9
N5-C6-C7: 112.2
C6-C7-C8: 119.5
C6-C7-C13: 122.3
C8-C7-C13: 118.2
C7-C8-C9: 118.7

C1CC[C@@H]2NCN[C@@H]2NC1:

bond: length (Å)
C1-C2: 1.527
C2-C3: 1.530
C3-C4: 1.518
C4-N5: 1.464
N5-C6: 1.447
C6-N7: 1.482
N7-C8: 1.460
C8-N9: 1.458
N9-C10: 1.458
C10-C1: 1.521
C8-C4: 1.539
C1-H11: 1.093
C1-H12: 1.093
C2-H13: 1.095
C2-H14: 1.091
C3-H15: 1.090
C3-H16: 1.093
C4-H17: 1.096
N5-H18: 1.015
C6-H19: 1.093
C6-H20: 1.088
N7-H21: 1.009
C8-H22: 1.100
N9-H23: 1.010
C10-H24: 1.102
C10-H25: 1.090

angle: value (degrees)
C2-C1-C10: 115.1
C1-C2-C3: 113.3
C2-C3-C4: 114.6
C3-C4-N5: 111.4
C3-C4-C8: 117.0
N5-C4-C8: 103.8
C4-N5-C6: 103.7
N5-C6-N7: 106.2
C6-N7-C8: 107.7
N7-C8-N9: 109.4
N7-C8-C4: 103.9
N9-C8-C4: 111.8
C8-N9-C10: 113.1
N9-C10-C1: 112.9

C1CC[C@@H]2NCN[C@H]2NC1:

bond: length (Å)
C1-C2: 1.530
C2-C3: 1.526
C3-C4: 1.514
C4-N5: 1.464
N5-C6: 1.457
C6-N7: 1.474
N7-C8: 1.467
C8-N9: 1.453
N9-C10: 1.461
C10-C1: 1.529
C8-C4: 1.547
C1-H11: 1.093
C1-H12: 1.091
C2-H13: 1.091
C2-H14: 1.094
C3-H15: 1.096
C3-H16: 1.091
C4-H17: 1.096
N5-H18: 1.016
C6-H19: 1.087
C6-H20: 1.091
N7-H21: 1.009
C8-H22: 1.097
N9-H23: 1.011
C10-H24: 1.099
C10-H25: 1.090

angle: value (degrees)
C2-C1-C10: 114.3
C1-C2-C3: 115.9
C2-C3-C4: 113.3
C3-C4-N5: 112.9
C3-C4-C8: 112.8
N5-C4-C8: 104.7
C4-N5-C6: 101.9
N5-C6-N7: 108.2
C6-N7-C8: 106.4
N7-C8-N9: 109.8
N7-C8-C4: 104.2
N9-C8-C4: 117.3
C8-N9-C10: 116.9
N9-C10-C1: 113.5

COC(=O)CNC(=O)Cc1ccccc1:

bond: length (Å)
C1-O2: 1.434
O2-C3: 1.334
C3=O4: 1.205
C3-C5: 1.505
C5-N6: 1.436
N6-C7: 1.350
C7=O8: 1.220
C7-C9: 1.524
C9-C10: 1.501
C10:C11: 1.395
C11:C12: 1.390
C12:C13: 1.390
C13:C14: 1.390
C14:C15: 1.391
C15:C10: 1.395
C1-H16: 1.087
C1-H17: 1.086
C1-H18: 1.083
C5-H19: 1.091
C5-H20: 1.091
N6-H21: 1.007
C9-H22: 1.089
C9-H23: 1.091
C11-H24: 1.083
C12-H25: 1.081
C13-H26: 1.081
C14-H27: 1.081
C15-H28: 1.083

angle: value (degrees)
C1-O2-C3: 114.5
O2-C3-O4: 124.3
O2-C3-C5: 111.0
O4-C3-C5: 124.7
C3-C5-N6: 109.0
C5-N6-C7: 120.3
N6-C7-O8: 122.1
N6-C7-C9: 116.7
O8-C7-C9: 121.1
C7-C9-C10: 116.3
C9-C10-C11: 120.6
C9-C10-C15: 120.7
C11-C10-C15: 118.7
C10-C11-C12: 120.8